Geometry (calculated, isolated molecules, Å, at the energy minimum)

35
C10H17FN4O2S
H 3.022 -2.289 2.831
H 1.066 2.085 2.601
C -2.320 -0.868 0.254
H 1.749 1.481 -2.167
H -0.405 1.040 0.005
C 2.185 -0.212 2.900
C -0.176 0.155 -0.589
F 3.375 1.226 -1.013
C -0.842 -1.053 0.083
S -0.847 0.486 -2.255
C 2.586 -1.438 2.337
H -2.832 1.341 -1.160
H 2.891 -1.177 -1.595
H -0.661 -1.956 -0.499
H -2.760 -1.439 -1.628
C 1.366 0.005 -0.646
O -4.133 -0.115 1.262
H -2.556 2.026 -2.775
H -1.602 2.608 -1.400
H -0.404 -1.197 1.070
H -4.108 -1.063 -0.655
C 1.998 1.315 -1.123
H 1.440 -0.903 -2.575
N 2.377 -1.486 1.030
O 1.170 1.731 1.715
H 1.669 2.158 -0.520
H 1.428 -2.083 -1.245
H -4.319 0.309 2.101
C 1.709 0.493 1.821
C -2.081 1.737 -1.840
N -3.154 -1.380 -0.704
C 1.806 -1.120 -1.572
N -2.715 -0.256 1.312
H 2.239 0.114 3.923
N 1.840 -0.275 0.716

Structure: CS[C@@H](C/C(N)=N/O)[C@@](C)(CF)n1nccc1O

35
C10H17FN4O2S
C 0.746 -2.903 0.761
H -2.672 -1.846 -2.481
N -1.975 -0.927 1.456
H -1.379 1.200 -1.826
H 1.136 -3.812 0.308
H 2.593 0.362 1.514
H 0.258 1.732 -1.445
H -3.303 -2.333 2.211
C -1.074 1.661 0.849
C -3.101 -2.225 -0.016
H 3.562 1.534 -1.777
H 1.411 1.645 1.713
H 2.633 4.434 -1.180
C 2.381 1.670 -0.136
N -1.624 -0.590 0.182
C 0.692 -0.114 0.682
C -0.424 0.886 -1.415
H 0.380 -0.533 1.640
O 2.794 3.497 -1.300
O -2.099 -1.214 -2.041
S 1.345 -1.538 -0.256
F -2.304 2.077 0.366
H -0.374 2.487 0.729
H 1.124 -2.822 1.778
N 2.181 2.941 -0.142
N 3.039 0.991 -1.114
H 3.331 0.049 -0.928
H -3.769 -2.958 -0.429
H -0.022 0.083 -2.024
C -2.284 -1.359 -0.713
C -0.596 0.458 0.035
H -1.199 1.398 1.897
C 1.793 0.907 1.009
C -2.863 -1.899 1.329
H -0.340 -2.939 0.766

Structure: CS[C@@H](C/C(N)=N/O)[C@](C)(CF)n1nccc1O

35
C10H17FN4O2S
H 2.344 -2.800 -2.487
C 1.945 -2.506 -1.532
N 0.495 3.617 0.811
H -2.695 1.270 -1.474
H -2.125 -1.641 -0.502
H -3.359 2.637 -0.563
C -0.476 -1.080 0.793
N 1.212 2.662 -1.138
C -0.134 -1.212 2.278
C 2.517 -2.641 -0.255
H 3.470 -3.066 0.008
C 0.734 1.171 0.770
N 0.621 -1.719 0.052
S -2.041 1.279 0.849
O 1.598 1.417 -1.710
H -0.310 3.468 1.403
F -1.092 -0.503 2.991
N 1.729 -2.172 0.701
H 1.621 0.585 0.525
H -1.619 -2.889 0.649
C -0.521 0.403 0.339
C -2.469 2.035 -0.735
H -2.548 -1.483 1.204
H -0.172 -2.253 2.590
H -0.559 0.383 -0.749
H 0.714 1.346 1.844
C 0.825 2.494 0.073
H 1.989 1.704 -2.537
C -1.781 -1.820 0.514
H 0.415 4.450 0.248
H -1.666 2.674 -1.097
C 0.732 -1.908 -1.281
H 0.841 -0.802 2.517
O -0.277 -1.527 -2.097
H 0.040 -1.572 -3.001

Structure: CS[C@@H](C/C(N)=N\O)[C@](C)(CF)n1nccc1O

27
C8H14O4Si
H 1.836 -0.244 -0.008
H 1.628 -1.159 1.496
C 0.168 2.543 -0.257
H 0.327 -2.719 -4.204
Si -0.322 1.542 1.238
H 0.826 2.882 2.966
H -1.265 -2.311 -3.538
O 0.508 -0.961 -2.216
H 1.198 2.342 -0.553
H -2.758 1.570 0.917
H -0.473 2.310 -1.108
C 0.867 1.839 2.647
O -1.187 -0.977 0.527
O 1.384 -3.311 0.155
H -2.356 1.226 2.595
H 0.625 1.218 3.510
O 0.065 -3.168 -2.196
H 1.895 1.625 2.353
C -2.086 1.836 1.733
H -2.252 2.883 1.989
C -0.186 -0.304 0.721
H -0.820 -4.025 -3.789
C 1.187 -0.944 0.522
C 0.505 -2.037 -1.671
C 1.063 -2.227 -0.255
H 0.081 3.610 -0.048
C -0.458 -3.038 -3.525

Structure: COC(=O)C(=O)CC(=O)[Si](C)(C)C

27
C9H18
H 2.170 2.857 -1.317
H -0.430 0.497 -3.510
H 0.378 -0.990 -3.012
H -0.841 1.565 1.062
C 1.097 1.041 -1.338
C 1.207 2.367 -1.290
H 1.199 -0.013 2.710
H -1.367 -0.830 -2.806
C -0.268 -0.852 -0.337
H -1.693 -2.036 1.670
H -0.028 -2.622 1.666
C -0.420 -0.290 -2.758
H 0.330 2.999 -1.221
H -1.006 0.999 -1.155
C -0.664 -1.773 1.919
C -1.176 0.625 1.500
C 1.189 -0.158 1.629
H -0.606 -1.616 2.997
C -0.200 0.290 -1.358
H 1.889 -0.962 1.394
H 0.535 -1.565 -0.558
H -2.184 0.416 1.136
H 1.550 0.756 1.163
H -1.205 -1.385 -0.525
H 1.998 0.436 -1.409
H -1.232 0.763 2.581
C -0.222 -0.519 1.165

Structure: C=C[C@@H](C)CC(C)(C)C

17
C6H7NO2S
C -0.881 0.008 -0.038
H -1.289 1.497 -3.007
O 3.114 -0.457 0.998
C -0.888 0.019 -1.406
H -1.102 -1.100 1.795
S -1.278 1.562 0.586
H -0.750 -2.070 0.383
C -1.455 2.224 -0.983
H -0.663 -0.856 -1.998
H -1.728 3.257 -1.108
O 1.332 -1.861 2.228
C -0.523 -1.123 0.874
C 0.933 -1.183 1.291
C -1.220 1.290 -1.951
N 1.810 -0.505 0.519
H 3.044 -1.039 1.779
H 1.544 0.337 0.036

Structure: O=C(Cc1cccs1)NO